**Conformers, computed (isolated molecules, atoms numbered as in the SMILES, hydrogens last, ±0.4 kJ/mol)**

**CC(=O)Nc1oncc1N(C)C1CCNCC1**

conformer: shape, relative energy (kJ/mol)
- 1: C1-C2-N4-C5 3°; C2-N4-C5-O6 -12°; C8-C9-N10-C11 -53°; C9-N10-C12-C13 62°; N10 on C12 equatorial, 0.0
- 2: C1-C2-N4-C5 2°; C2-N4-C5-O6 -11°; C8-C9-N10-C11 -53°; C9-N10-C12-C13 -61°; N10 on C12 equatorial, 2.5
- 3: C1-C2-N4-C5 1°; C2-N4-C5-O6 -1°; C8-C9-N10-C11 -64°; C9-N10-C12-C13 178°; N10 on C12 equatorial, 3.8
- 4: C1-C2-N4-C5 -3°; C2-N4-C5-O6 125°; C8-C9-N10-C11 -43°; C9-N10-C12-C13 -62°; N10 on C12 equatorial, 4.2

**O=[N+]([O-])c1cc(O)ccn1**

- 1: O1-N2-C4-C5 -180°; C5-C6-O7-H12 0°, 0.0
- 2: O1-N2-C4-C5 -180°; C5-C6-O7-H12 -179°, 2.1

**CC/C=C/c1ccc(OC)cc1**

- 1: C1-C2-C3-C4 -118°; C3-C4-C5-C6 -3°; C7-C8-O9-C10 180°, 0.0
- 2: C1-C2-C3-C4 -119°; C3-C4-C5-C6 -169°; C7-C8-O9-C10 180°, 0.9

**CC/C=C\c1ccc(OC)cc1**

- 1: C1-C2-C3-C4 -138°; C3-C4-C5-C6 145°; C7-C8-O9-C10 180°, 0.0
- 2: C1-C2-C3-C4 109°; C3-C4-C5-C6 142°; C7-C8-O9-C10 -180°, 0.0
- 3: C1-C2-C3-C4 -109°; C3-C4-C5-C6 39°; C7-C8-O9-C10 179°, 0.1